# Computed bonds broken and formed (gas phase, 298.15 K, bond dissociation enthalpies in kJ/mol, ±2 kJ/mol)

CCCNCOC(C)=O + ClCl -> CC(=O)OCNCCCl + CCl; broken C-C in CCCNCOC(C)=O 375.2, Cl-Cl in ClCl 242.0; formed C-Cl in CC(=O)OCNCCCl 351.5, C-Cl in CCl 349.7; ΔH 617.2 - 701.2 = -84.0 kJ/mol